**Bond dissociation enthalpy by substituent (computed, isolated molecules, 298.15 K, machine-learned potential, ±0.6 kcal/mol)**

| substituent | molecule | product | bond dissociation enthalpy (kcal/mol) |
| --- | --- | --- | --- |
| bromo | O=C(NC(Cl)Br)c1ccccc1 | O=[C]c1ccccc1 + [NH]C(Cl)Br | 93.7 |
| mercapto | O=C(NC(S)Cl)c1ccccc1 | O=[C]c1ccccc1 + [NH]C(S)Cl | 93.8 |
| amino | NC(Cl)NC(=O)c1ccccc1 | [NH]C(N)Cl + O=[C]c1ccccc1 | 94.2 |
| chloro | O=C(NC(Cl)Cl)c1ccccc1 | O=[C]c1ccccc1 + [NH]C(Cl)Cl | 95.1 |
| H | O=C(NCCl)c1ccccc1 | O=[C]c1ccccc1 + [NH]CCl | 95.3 |
| methoxy | COC(Cl)NC(=O)c1ccccc1 | COC([NH])Cl + O=[C]c1ccccc1 | 95.3 |
| isopropyl | CC(C)C(Cl)NC(=O)c1ccccc1 | CC(C)C([NH])Cl + O=[C]c1ccccc1 | 95.6 |
| ethyl | CCC(Cl)NC(=O)c1ccccc1 | CCC([NH])Cl + O=[C]c1ccccc1 | 95.6 |
| tert-butyl | CC(C)(C)C(Cl)NC(=O)c1ccccc1 | CC(C)(C)C([NH])Cl + O=[C]c1ccccc1 | 95.7 |
| fluoro | O=C(NC(F)Cl)c1ccccc1 | O=[C]c1ccccc1 + [NH]C(F)Cl | 96.0 |
| phenyl | O=C(NC(Cl)c1ccccc1)c1ccccc1 | O=[C]c1ccccc1 + [NH]C(Cl)c1ccccc1 | 96.0 |
| vinyl | C=CC(Cl)NC(=O)c1ccccc1 | C=CC([NH])Cl + O=[C]c1ccccc1 | 96.3 |
| nitro | O=C(NC(Cl)[N+](=O)[O-])c1ccccc1 | O=[C]c1ccccc1 + [NH]C(Cl)[N+](=O)[O-] | 96.5 |
| hydroxymethyl | O=C(NC(Cl)CO)c1ccccc1 | O=[C]c1ccccc1 + [NH]C(Cl)CO | 97.1 |
| ethynyl | C#CC(Cl)NC(=O)c1ccccc1 | C#CC([NH])Cl + O=[C]c1ccccc1 | 97.1 |
| trifluoromethyl | O=C(NC(Cl)C(F)(F)F)c1ccccc1 | O=[C]c1ccccc1 + [NH]C(Cl)C(F)(F)F | 97.2 |
| benzyl | O=C(NC(Cl)Cc1ccccc1)c1ccccc1 | O=[C]c1ccccc1 + [NH]C(Cl)Cc1ccccc1 | 97.4 |
| carboxy | O=C(NC(Cl)C(=O)O)c1ccccc1 | O=[C]c1ccccc1 + [NH]C(Cl)C(=O)O | 98.3 |
| acetyl | CC(=O)C(Cl)NC(=O)c1ccccc1 | CC(=O)C([NH])Cl + O=[C]c1ccccc1 | 98.3 |
| formyl | O=CC(Cl)NC(=O)c1ccccc1 | [NH]C(Cl)C=O + O=[C]c1ccccc1 | 98.5 |